# Reaction enthalpies from bond strengths (calculated, isolated molecules, 298.15 K, bond dissociation enthalpies in kcal/mol, ±0.5 kcal/mol)

C=CC(O)C(O)C=O + hydrogen chloride (Cl) → C=CC(O)C(Cl)C=O + water (O); broken C-O in C=CC(O)C(O)C=O 89.8, Cl-H in hydrogen chloride (Cl) 103.0; formed C-Cl in C=CC(O)C(Cl)C=O 74.5, O-H in water (O) 118.6; ΔH 192.8 - 193.1 = -0.3 kcal/mol

CP(C)C(O)C(O)C=O + hydrogen chloride (Cl) → O=CC(O)Cl + CP(C)CO; broken C-C in CP(C)C(O)C(O)C=O 64.8, Cl-H in hydrogen chloride (Cl) 103.0; formed C-Cl in O=CC(O)Cl 65.2, C-H in CP(C)CO 91.2; ΔH 167.8 - 156.4 = 11.4 kcal/mol

NCC(O)C(O)C=O + ammonia (N) → formamide (NC=O) + NCC(O)CO; broken C-C in NCC(O)C(O)C=O 80.6, N-H in ammonia (N) 107.2; formed C-N in formamide (NC=O) 99.4, C-H in NCC(O)CO 95.4; ΔH 187.8 - 194.8 = -7.0 kcal/mol